Calculated positions (bohr) and forces (hartree/bohr, ±0.00018), a distorted molecule. Atoms in the order of the SMILES, hydrogens last

## CP(C)/C=C/COO

Energy above the relaxed shape: 0.0093 hartree

19
positions, forces
C -0.518 -2.828 -3.799 0.0002 -0.0004 -0.0002
P 2.048 -1.442 -1.910 -0.0006 0.0003 -0.0003
C 3.001 1.070 -4.115 0.0002 -0.0003 0.0000
C 0.158 0.447 0.244 0.0023 -0.0024 -0.0025
C 0.587 0.491 2.731 -0.0167 0.0152 -0.0014
C -1.013 2.148 4.476 0.0849 -0.0605 0.0587
O -2.136 0.551 6.411 -0.0032 0.0131 -0.0150
O -4.183 -0.738 5.136 -0.0024 -0.0034 0.0017
H -1.507 -4.249 -2.687 0.0000 -0.0001 0.0000
H -1.869 -1.404 -4.426 0.0000 0.0002 0.0000
H 0.286 -3.756 -5.453 -0.0001 0.0000 0.0002
H 3.900 0.217 -5.759 0.0000 0.0000 -0.0001
H 4.371 2.303 -3.202 0.0002 0.0002 0.0001
H 1.393 2.197 -4.741 -0.0002 0.0000 -0.0001
H -1.362 1.605 -0.522 0.0002 -0.0003 -0.0003
H 2.082 -0.665 3.529 -0.0020 0.0025 0.0036
H -2.290 3.225 3.579 -0.0479 0.0374 -0.0313
H 0.338 3.257 5.680 -0.0148 -0.0019 -0.0128
H -3.403 -2.341 4.756 -0.0001 0.0001 -0.0002